## Conformers, computed (gas phase, atoms numbered as in the SMILES, hydrogens last, machine-learned potential, ±0.4 kJ/mol)

### COC(=O)/C=C/C=C\F

conformer  shape                                               ΔE (kJ/mol)
1          C1-O2-C3-O4 0°; O2-C3-C5-C6 180°; C5-C6-C7-C8 180°  0.00
2          C1-O2-C3-O4 0°; O2-C3-C5-C6 0°; C5-C6-C7-C8 -180°   1.84
3          C1-O2-C3-O4 0°; O2-C3-C5-C6 179°; C5-C6-C7-C8 1°    8.79
4          C1-O2-C3-O4 0°; O2-C3-C5-C6 1°; C5-C6-C7-C8 -1°     12.63

### COC(=O)/C=C\C=C/F

conformer  shape                                                ΔE (kJ/mol)
1          C1-O2-C3-O4 0°; O2-C3-C5-C6 179°; C5-C6-C7-C8 180°   0.00
2          C1-O2-C3-O4 0°; O2-C3-C5-C6 -5°; C5-C6-C7-C8 180°    7.96
3          C1-O2-C3-O4 -1°; O2-C3-C5-C6 -165°; C5-C6-C7-C8 46°  26.32
4          C1-O2-C3-O4 5°; O2-C3-C5-C6 35°; C5-C6-C7-C8 41°     28.17

### COC(=O)/C=C\C=C\F

conformer  shape                                                 ΔE (kJ/mol)
1          C1-O2-C3-O4 0°; O2-C3-C5-C6 -180°; C5-C6-C7-C8 -180°  0.00
2          C1-O2-C3-O4 0°; O2-C3-C5-C6 0°; C5-C6-C7-C8 180°      6.86
3          C1-O2-C3-O4 0°; O2-C3-C5-C6 178°; C5-C6-C7-C8 2°      17.45

### COC(=O)/C=C/C=C/S(C)(=O)=O

conformer  shape                                                                  ΔE (kJ/mol)
1          C1-O2-C3-O4 0°; O2-C3-C5-C6 180°; C5-C6-C7-C8 180°; C7-C8-S9-C10 114°  0.00
2          C1-O2-C3-O4 0°; O2-C3-C5-C6 -2°; C5-C6-C7-C8 179°; C7-C8-S9-C10 112°   3.15

### COC(=O)/C=C/C=C\S(C)(=O)=O

conformer  shape                                                                  ΔE (kJ/mol)
1          C1-O2-C3-O4 0°; O2-C3-C5-C6 176°; C5-C6-C7-C8 -176°; C7-C8-S9-C10 78°  0.00
2          C1-O2-C3-O4 0°; O2-C3-C5-C6 -1°; C5-C6-C7-C8 177°; C7-C8-S9-C10 -96°   0.33
3          C1-O2-C3-O4 -1°; O2-C3-C5-C6 -1°; C5-C6-C7-C8 -176°; C7-C8-S9-C10 88°  0.39
4          C1-O2-C3-O4 0°; O2-C3-C5-C6 0°; C5-C6-C7-C8 -180°; C7-C8-S9-C10 180°   7.46
5          C1-O2-C3-O4 0°; O2-C3-C5-C6 180°; C5-C6-C7-C8 180°; C7-C8-S9-C10 179°  8.21

### COC(=O)/C=C\C=C/S(C)(=O)=O

conformer  shape                                                                     ΔE (kJ/mol)
1          C1-O2-C3-O4 -1°; O2-C3-C5-C6 -177°; C5-C6-C7-C8 -178°; C7-C8-S9-C10 99°   0.00
2          C1-O2-C3-O4 0°; O2-C3-C5-C6 -180°; C5-C6-C7-C8 172°; C7-C8-S9-C10 -86°    0.25
3          C1-O2-C3-O4 0°; O2-C3-C5-C6 -180°; C5-C6-C7-C8 -180°; C7-C8-S9-C10 -180°  6.02
4          C1-O2-C3-O4 0°; O2-C3-C5-C6 -1°; C5-C6-C7-C8 -174°; C7-C8-S9-C10 86°      8.87